Conformers, calculated (isolated molecules, atoms numbered as in the SMILES, hydrogens last, ±0.4 kJ/mol)

CC(=O)Nc1ncc(S(N)(=O)=O)cn1

conformer	shape	relative energy (kJ/mol)
1	C1-C2-N4-C5 2°; C2-N4-C5-N6 179°; C7-C8-S9-N10 84°; C8-S9-N10-H20 -122°	0.0
2	C1-C2-N4-C5 -1°; C2-N4-C5-N6 0°; C7-C8-S9-N10 91°; C8-S9-N10-H20 -117°	0.0
3	C1-C2-N4-C5 -180°; C2-N4-C5-N6 8°; C7-C8-S9-N10 -85°; C8-S9-N10-H20 119°	15.5

CC#C/C=C/N(C)Cc1ccccc1

conformer	shape	relative energy (kJ/mol)
1	C4-C5-N6-C7 -6°; C5-N6-C8-C9 88°; N6-C8-C9-C10 119°	0.0
2	C4-C5-N6-C7 -5°; C5-N6-C8-C9 90°; N6-C8-C9-C10 135°	0.0
3	C4-C5-N6-C7 -6°; C5-N6-C8-C9 91°; N6-C8-C9-C10 -44°	0.1
4	C4-C5-N6-C7 -152°; C5-N6-C8-C9 75°; N6-C8-C9-C10 23°	5.4

N[C@@H]1CC[C@@](CCO)(NC2CCCC2)CO1

conformer	shape	relative energy (kJ/mol)
1	H17-N1-C2-C3 175°; C4-C5-C6-C7 59°; C5-C6-C7-O8 64°; C6-C7-O8-H28 -40°; C4-C5-N9-C10 152°; N1 on C2 axial; C6 on C5 equatorial; N9 on C5 axial; hydrogen bond O8-H···N9 1.93 Å	0.0
2	H17-N1-C2-C3 -52°; C4-C5-C6-C7 67°; C5-C6-C7-O8 -177°; C6-C7-O8-H28 -64°; C4-C5-N9-C10 -176°; N1 on C2 axial; C6 on C5 equatorial; N9 on C5 axial	23.5
3	H17-N1-C2-C3 176°; C4-C5-C6-C7 -180°; C5-C6-C7-O8 -65°; C6-C7-O8-H28 54°; C4-C5-N9-C10 51°; hydrogen bond O8-H···N9 2.03 Å	24.6
4	H17-N1-C2-C3 -73°; C4-C5-C6-C7 53°; C5-C6-C7-O8 62°; C6-C7-O8-H28 -38°; C4-C5-N9-C10 167°; hydrogen bond O8-H···N9 1.97 Å	27.4
5	H17-N1-C2-C3 -49°; C4-C5-C6-C7 -49°; C5-C6-C7-O8 80°; C6-C7-O8-H28 59°; C4-C5-N9-C10 -175°; N1 on C2 axial; C6 on C5 equatorial; N9 on C5 axial	27.6

N[C@@H]1CC[C@](CCO)(NC2CCCC2)CO1

conformer	shape	relative energy (kJ/mol)
1	H17-N1-C2-C3 178°; C4-C5-C6-C7 -59°; C5-C6-C7-O8 -64°; C6-C7-O8-H28 42°; C4-C5-N9-C10 -162°; N1 on C2 equatorial; C6 on C5 equatorial; N9 on C5 axial; hydrogen bond O8-H···N9 1.93 Å	0.0
2	H17-N1-C2-C3 58°; C4-C5-C6-C7 61°; C5-C6-C7-O8 67°; C6-C7-O8-H28 -74°; C4-C5-N9-C10 67°; hydrogen bond O8-H···O16 1.91 Å	4.2
3	H17-N1-C2-C3 50°; C4-C5-C6-C7 -180°; C5-C6-C7-O8 -76°; C6-C7-O8-H28 -68°; C4-C5-N9-C10 39°; N1 on C2 equatorial; C6 on C5 equatorial; N9 on C5 axial	11.3
4	H17-N1-C2-C3 -42°; C4-C5-C6-C7 60°; C5-C6-C7-O8 66°; C6-C7-O8-H28 -72°; C4-C5-N9-C10 -177°; hydrogen bond O8-H···O16 1.92 Å	13.0
5	H17-N1-C2-C3 57°; C4-C5-C6-C7 -60°; C5-C6-C7-O8 -177°; C6-C7-O8-H28 -58°; C4-C5-N9-C10 168°	13.8

CC[C@@H]1C[C@@H]2CCCC[C@@H]12

conformer	shape	relative energy (kJ/mol)
1	C1-C2-C3-C4 171°; C4 on C5 equatorial; C3 on C10 equatorial	0.0
2	C1-C2-C3-C4 -69°; C4 on C5 equatorial; C3 on C10 equatorial	0.7
3	C1-C2-C3-C4 53°; C4 on C5 equatorial; C3 on C10 equatorial	5.6
4	C1-C2-C3-C4 172°	17.4
5	C1-C2-C3-C4 -69°	18.4

CC[C@@H]1C[C@@H]2CCCC[C@H]12

conformer	shape	relative energy (kJ/mol)
1	C1-C2-C3-C4 174°	0.0
2	C1-C2-C3-C4 -69°	1.0
3	C1-C2-C3-C4 177°	9.3
4	C1-C2-C3-C4 -67°	9.8
5	C1-C2-C3-C4 52°	15.1